**Calculated electron affinities of radicals (isolated molecules, 298.15 K, ±0.02 eV)**

radical,anion,electron affinity (eV)
CSc1ccc(C[NH])cc1N,CSc1ccc(C[NH-])cc1N,1.130
COC(=O)CNC(=O)NCC[NH],COC(=O)CNC(=O)NCC[NH-],1.350
[NH]Cc1nc(C=O)co1,[NH-]Cc1nc(C=O)co1,1.437
COC(=O)[CH]NC(=O)NCCN,COC(=O)[CH-]NC(=O)NCCN,1.686
COC(=O)CO[O],COC(=O)CO[O-],1.767
CC(C)(C)c1cccc(C(=O)O[CH]C(=O)O)c1,CC(C)(C)c1cccc(C(=O)O[CH-]C(=O)O)c1,2.008
CSc1ccc(CN)cc1[NH],CSc1ccc(CN)cc1[NH-],2.045
CSN1CC[C](S(C)(=O)=O)C1,CSN1CC[C-](S(C)(=O)=O)C1,2.049
[O]CC1C=CCOO1,[O-]CC1C=CCOO1,2.259
[CH2]S(=O)(=O)C1CCN(SC)C1,[CH2-]S(=O)(=O)C1CCN(SC)C1,2.520
COC(=O)CNC(=O)[N]CCN,COC(=O)CNC(=O)[N-]CCN,2.671
COC(=O)C[N]C(=O)NCCN,COC(=O)C[N-]C(=O)NCCN,2.747
C=CC[N]C(=O)OCC=C,C=CC[N-]C(=O)OCC=C,2.836
C#CC1=CC(SC)=N[N]1,C#Cc1cc(SC)n[n-]1,2.942
[C]#Cc1cc(SC)n[nH]1,[C-]#Cc1cc(SC)n[nH]1,3.471
CC(C)(C)c1cccc(C(=O)OCC([O])=O)c1,CC(C)(C)c1cccc(C(=O)OCC(=O)[O-])c1,3.856